**Bonds broken and formed (calculated, isolated molecules, 298.15 K, bond dissociation enthalpies in kcal/mol, ±0.6 kcal/mol)**

O=C(COc1ccccc1)Oc1ccccc1 + CCl → COc1ccccc1 + O=C(Cl)COc1ccccc1
Broken: O-C in O=C(COc1ccccc1)Oc1ccccc1 76.3, C-Cl in CCl 83.6
Formed: O-C in COc1ccccc1 65.0, C-Cl in O=C(Cl)COc1ccccc1 83.9
ΔH = 159.9 - 148.9 = 11.0 kcal/mol

O=C(O)CCC(=O)Oc1ccccc1 + O → Oc1ccccc1 + O=C(O)CCC(=O)O
Broken: C-O in O=C(O)CCC(=O)Oc1ccccc1 101.8, O-H in O 118.6
Formed: C-O in Oc1ccccc1 111.3, O-H in O=C(O)CCC(=O)O 110.7
ΔH = 220.4 - 222.0 = -1.6 kcal/mol